Geometry, computed (isolated molecules, Å, at the energy minimum)

25
C10H11ClN2O
H 0.3088 1.0257 -2.1145
H -0.9122 -2.1001 -1.4105
Cl -1.2211 2.7187 -3.8796
C -0.0701 -0.3119 0.1909
C -1.6415 1.2286 -2.9911
C -0.7304 1.0755 -1.7906
C 0.4560 -0.0479 2.5340
O -0.8477 -1.2775 -1.9040
C -1.0133 -0.2022 -0.9925
H -0.8347 1.9322 -1.1256
C -0.4552 0.0105 1.4889
C 1.7767 -0.4365 2.3053
C -2.4214 -0.1792 -0.5220
H 3.1842 -1.0599 0.8055
C 2.1630 -0.7608 1.0014
H -1.4758 0.3036 1.6954
H 3.4975 -1.0451 3.1973
C 1.2512 -0.6962 -0.0393
N -3.5215 -0.1589 -0.1660
H 1.5656 -0.9532 -1.0414
H 0.1394 0.2086 3.5362
H -2.6832 1.3206 -2.6969
N 2.7047 -0.4432 3.3411
H 2.3122 -0.5524 4.2606
H -1.5313 0.4011 -3.6826

Structure: N#C[C@@](O)(CCCl)c1ccc(N)cc1

11
C3H7N
H -1.0622 -1.3152 -1.5824
H 1.5317 -0.9519 -0.4243
H 0.7946 0.0066 1.5073
H 1.1916 1.1911 0.2623
N 0.8780 -1.4082 -1.0608
H -1.1554 0.9967 -0.6492
H -0.0130 1.5692 1.4866
C -0.7185 0.2092 -0.0295
C 0.3781 0.7742 0.8555
C -0.2817 -0.9008 -0.9449
H -1.5430 -0.1710 0.5794

Structure: CCC=N

27
C14H11NO
C -0.0168 2.4612 -0.0629
C 2.0482 1.6941 0.8913
H -0.9539 -0.9747 -1.9237
H 3.0160 1.9149 1.3189
C -0.0357 -1.3113 -0.0116
C 0.2489 -2.2729 0.9625
C -1.1609 -3.0131 -1.3172
C -0.7454 -1.7014 -1.1511
C -0.8702 -3.9615 -0.3352
H 0.7781 -1.9824 1.8590
C 0.4048 0.0892 0.1642
H 0.3507 5.0115 -0.8310
H -1.3851 5.3397 -0.6469
H 0.0527 -4.3234 1.5687
C -0.4196 1.1360 -0.2314
H -1.7007 -3.3106 -2.2044
C -0.1624 -3.5872 0.8080
H -0.3998 4.9676 0.7846
C -1.2956 -5.3207 -0.5013
C 1.2228 2.7479 0.5012
H 1.5542 3.7649 0.6394
O -0.9081 3.3993 -0.4745
N -1.6373 -6.4192 -0.6356
C 1.6522 0.3772 0.7323
H -1.3990 0.9485 -0.6488
H 2.3136 -0.4276 1.0199
C -0.5518 4.7540 -0.2745

Structure: COc1cccc(-c2ccc(C#N)cc2)c1

20
C5H10N2O3
N -1.8338 0.8523 1.6197
O -1.4367 -0.5154 -0.2454
O 0.8838 1.6856 1.1962
O 2.4224 -1.9594 -1.6032
H -2.8969 -1.5759 -1.1474
H -3.4713 -0.4986 0.1512
C -2.7827 -0.6009 -0.6849
H -1.4532 1.5409 -0.2813
C 2.5355 -0.0624 -0.1548
C 0.3843 0.8162 0.4986
C 3.1012 -1.1754 -0.9865
H 4.2011 -1.2375 -1.0015
C -1.1376 0.7106 0.3632
H 2.9025 -0.1721 0.8706
H -1.4360 0.2129 2.2974
N 1.1046 -0.0720 -0.2084
H 2.9460 0.8859 -0.5148
H -2.9921 0.1789 -1.4218
H 0.6356 -0.7994 -0.7243
H -1.6769 1.7857 1.9775

Structure: CO[C@@H](N)C(=O)NCC=O

27
C11H13NO2
H 4.5198 -2.7179 -1.4892
H 5.2390 -1.5655 -0.3549
C 0.1745 -1.7193 1.5102
N -4.1153 2.8357 -0.2998
O 2.8496 -2.3266 0.3934
H -0.5149 -2.5027 1.1893
C 0.3058 -0.6825 0.4328
H -2.3082 -1.1326 0.9992
H 5.2760 -1.2218 -2.1063
C 4.7061 -1.6644 -1.2974
H -4.2078 0.3707 0.6872
C -1.7318 2.4035 -0.3989
H 0.3351 1.9009 -0.4623
H -3.8928 3.8167 -0.2987
C -3.0281 1.9945 -0.0753
C -3.2119 0.7069 0.4294
H 1.1262 -2.1860 1.7295
H -1.5665 3.4045 -0.7764
H 1.3774 0.1689 -1.1644
C -2.1301 -0.1429 0.6036
O 3.4761 -0.9394 -1.2529
C 1.3773 -0.5717 -0.3784
C 2.5997 -1.3884 -0.3273
H -4.9223 2.6379 0.2671
C -0.6591 1.5444 -0.2318
H -0.2425 -1.2693 2.4102
C -0.8313 0.2463 0.2624

Structure: COC(=O)/C=C(\C)c1ccc(N)cc1

29
C11H15NO2
C -1.1621 -1.8099 1.4647
H -1.7896 1.6469 0.1184
H -0.4982 -3.0579 3.0847
C -0.8872 -0.7300 0.6384
H 1.5876 2.2616 -2.0452
H -2.0971 -2.3392 1.3345
H 0.9373 3.4362 -0.9008
C 1.2275 -0.4334 1.7969
C -0.2649 -2.2153 2.4507
C 1.7681 1.6813 0.0126
C -0.3237 -1.4180 -2.1963
H 1.9023 2.1365 0.9971
H 0.6370 -1.2994 -1.6944
C 1.7433 2.7265 -1.0740
H -0.1730 -1.4380 -3.2714
O 0.5173 1.0041 -0.0325
H -2.9950 1.3062 -0.8891
C 0.3208 -0.0399 0.8194
H 2.5758 0.9621 -0.1470
H -0.7487 -2.3607 -1.8519
O -1.4775 0.6235 -2.6109
N -2.5103 0.9590 -0.0682
C -1.2154 -0.2618 -1.8289
C 0.9257 -1.5248 2.6105
C -1.8544 -0.2869 -0.4306
H 1.6319 -1.8265 3.3709
H 2.6873 3.2684 -1.0894
H 2.1578 0.0955 1.9342
H -2.6228 -1.0661 -0.5023

Structure: CCOc1ccccc1[C@@H](N)C(C)=O